Geometry (computed, isolated molecules, Å, at the energy minimum):

23
C10H12O
H 2.85 -1.25 3.79
H -0.16 2.01 -3.72
H -2.47 0.19 1.65
H -1.39 2.01 -2.37
H -0.66 -0.42 -4.16
H -0.55 -0.44 3.04
H 1.17 -1.83 3.64
C 0.83 -0.41 1.39
C -1.36 0.30 -0.17
H 1.97 -0.31 -0.42
C 0.98 -0.20 0.02
O 1.97 -0.75 2.05
C -0.97 0.00 -3.22
C -0.68 1.45 -2.96
H 1.12 0.23 -2.56
C -1.50 0.08 1.19
C -0.10 0.16 -0.77
H -1.88 -0.41 -2.81
H 1.50 -0.11 3.97
C 0.10 0.38 -2.23
H -2.22 0.58 -0.76
C 1.85 -0.99 3.44
C -0.41 -0.28 1.98
SMILES: COc1cccc(C2CC2)c1

24
C10H12O2
C 1.64 1.51 -1.28
O 0.13 3.00 -0.30
O -2.04 -1.50 1.74
H 0.18 -3.56 1.70
H 1.04 -2.04 1.57
C -1.09 3.23 0.38
H 2.95 0.08 -2.16
C -0.40 0.63 -0.32
C -0.91 -1.82 -0.34
H -1.11 2.71 1.34
H -0.01 -2.35 2.98
H -1.91 -1.67 -0.76
H -1.34 0.77 0.20
H -0.49 -2.74 -0.73
H -1.94 2.92 -0.22
C 2.01 0.23 -1.64
C -1.05 -1.91 1.17
C -0.01 -0.66 -0.69
H 2.26 2.37 -1.50
C 1.20 -0.86 -1.35
C 0.11 -2.50 1.92
H 1.50 -1.86 -1.64
C 0.42 1.71 -0.62
H -1.14 4.30 0.55
SMILES: COc1cccc(CC(C)=O)c1

21
C8H11NO
H 2.52 -1.63 -0.06
C 0.59 -2.24 -0.33
C -1.17 1.60 -1.14
H 0.41 -0.14 1.33
C -1.13 0.63 -2.12
O -0.70 2.34 1.02
C -0.01 -0.89 -0.62
H -0.52 -1.37 -2.65
H 0.74 -2.77 -1.27
C -0.62 1.33 0.11
H -0.12 -2.82 0.26
H 0.91 1.89 2.25
C -0.04 0.09 0.37
N 1.81 -2.11 0.47
C -0.55 -0.62 -1.87
H -0.66 1.25 2.79
H -0.33 2.99 2.88
H -1.61 2.57 -1.32
C -0.16 2.09 2.30
H -1.55 0.84 -3.10
H 2.18 -3.03 0.69
SMILES: COc1cccc(CN)c1

18
C7H9NO
C -0.12 -0.92 1.56
H -1.60 -2.42 1.14
N -2.22 -1.75 -1.35
H -2.07 -1.64 -2.34
C -1.04 -1.57 0.76
H 1.31 0.67 1.73
C 1.95 2.36 0.01
H 2.77 1.72 0.33
H -2.40 -2.71 -1.12
H 0.04 -1.26 2.57
C -0.53 -0.05 -1.04
O 1.03 1.66 -0.80
H 1.46 2.79 0.89
C -1.25 -1.14 -0.56
H -0.68 0.31 -2.04
C 0.39 0.61 -0.22
H 2.34 3.16 -0.61
C 0.61 0.18 1.09
SMILES: COc1cccc(N)c1

22
C9H10O3
H -1.61 3.11 1.21
C -1.04 1.05 1.14
H 1.40 2.05 -1.69
H -1.11 -0.93 2.97
C -0.10 2.74 -0.29
O -1.93 0.79 2.13
O -0.14 -1.88 -1.59
C 0.71 1.79 -0.90
C 2.15 -2.39 -2.15
H 2.63 -1.83 -2.94
H -2.35 -1.20 1.72
C 1.02 -1.58 -1.58
O 1.51 -0.43 -1.04
C -0.23 0.08 0.55
C 0.62 0.48 -0.47
H -2.82 -0.57 3.31
H -0.27 -0.95 0.85
C -0.98 2.38 0.72
H 2.89 -2.58 -1.37
H 1.76 -3.32 -2.54
C -2.05 -0.56 2.55
H -0.05 3.77 -0.61
SMILES: COc1cccc(OC(C)=O)c1